## Isomers, calculated (gas phase, 298.15 K)

### C9H9N5O3 (±0.7 kcal/mol)

isomer: enthalpy above the lowest of these (kcal/mol)
COC(=O)c1cn(CC(=O)c2c[nH]cn2)nn1: 0.0
CC(=O)Nc1nc(COc2ccnnc2)no1: 27.7
CN(c1nc(C(N)=O)no1)c1noc2c1CC2: 66.9

### C9H12 (±0.4 kcal/mol)

C=C(C)[C@@H]1C[C@H]1C#CC: 0.0
C#CC[C@@H]1C[C@H]1C(=C)C: 4.3
CC#C[C@@H]1C[C@H]1C1CC1: 10.0
C#CC[C@@H]1C[C@H]1C1CC1: 14.3

### C8H9NO2S (±0.5 kcal/mol)

CC(=O)Nc1cc(O)ccc1S: 0.0
CSCc1ncccc1C(=O)O: 4.5
O=C(NCO)c1cccc(S)c1: 4.6
NC(=O)C/C(O)=C/c1cccs1: 10.6
COC(=O)c1ccnc(SC)c1: 12.3
COC(=O)c1csc(C2CC2)n1: 30.4
CC(=O)Oc1nc(C2CC2)cs1: 31.3
O=C(O)C[N@@]1C[C@@H]1c1cccs1: 36.7

### C8H12O3 (±0.5 kcal/mol)

CCC(=O)CC(=O)CC(C)=O: 0.0
CCC(=O)C(=O)CCC(C)=O: 1.8
CC(=O)C(=O)CC(=O)C(C)C: 3.5
CC(=O)[C@@H]1CO[C@H](C(C)=O)C1: 7.9
COC(=O)[C@@H]1CCC=C1CO: 8.7
COC(=O)CC(=C=O)C(C)C: 14.6
COC(=O)/C=C/C=C/CCO: 20.0
CC/C(O)=C/C(=O)C[C@@H]1CO1: 27.3
C=C(C)[C@@H](O)/C=C/C(=O)CO: 30.0
COC(=O)[C@@H]1C=C(CCO)C1: 30.7
C=CCOC/C=C/C(=O)OC: 35.8
COC[C@@H]1C=C(C(=O)OC)C1: 42.7

### C10H9N3O4 (±0.7 kcal/mol)

O=C(Oc1cocn1)c1ccnc(CCO)n1: 0.0
NC(=O)/C=N/C(=O)Cc1ccc([N+](=O)[O-])cc1: 40.4
COC(=O)c1cc(C)c2c([N+](=O)[O-])n[nH]c2c1: 48.3
C#CN1c2ocnc2CC[C@@H]1/C=N\OC(=O)O: 69.6

### C13H9NO3 (±0.3 kcal/mol)

C#C/C(=C\C=C)C(=O)c1ccc([N+](=O)[O-])cc1: 0.0
C#C/C(=C/C=C)C(=O)c1ccc([N+](=O)[O-])cc1: 2.0

### C12H15NS (±0.2 kcal/mol)

CN(C)/C=C/C=C/C=C/c1cccs1: 0.0
CN(C)/C=C/C=C\C=C\c1cccs1: 0.9
CN(C)/C=C/C=C/C=C\c1cccs1: 2.6
CN(C)/C=C/C=C\C=C/c1cccs1: 3.8

### C18H20NO2PS (±0.3 kcal/mol)

CP(C)[N@@]1[C@H]2[C@@H](C(=O)Oc3cccc4ccccc34)SCC[C@H]21: 0.0
CP(C)[N@@]1[C@@H]2[C@@H](C(=O)Oc3cccc4ccccc34)SCC[C@@H]21: 2.0